Conformers of C1CC[C@H]2C[C@H]3CNCNC[C@H]3CCC[C@@H]2C1 (computed, gas phase, atoms numbered as in the SMILES, hydrogens last, from a machine-learned potential, ±0.4 kJ/mol):

conformer,shape,energy above the lowest (kJ/mol)
1,C5 on C4 equatorial; C15 on C16 equatorial,0.0
2,C5 on C4 equatorial; C15 on C16 equatorial,8.2
3,C5 on C4 equatorial; C15 on C16 equatorial,10.0
4,differs in other angles,22.4
5,differs in other angles,27.6